Enthalpies of homolysis (calculated, gas phase, 298.15 K, some bonds left out, machine-learned potential, ±0.6 kcal/mol)

**BrN1CCN(Cc2ccccc2)CC1**

{"bond": "Br-N", "radicals_formed": "bromine atom, [Br] + c1ccc(CN2CC[N]CC2)cc1", "enthalpy_of_homolysis_kcal_per_mol": 49.1}
{"bond": "C-N", "radicals_formed": "BrN1CC[N]CC1 + benzyl radical, [CH2]c1ccccc1", "enthalpy_of_homolysis_kcal_per_mol": 70.4}
{"bond": "C-C", "radicals_formed": "[CH2]N1CCN(Br)CC1 + phenyl radical, [c]1ccccc1", "enthalpy_of_homolysis_kcal_per_mol": 96.0}
{"bond": "C-H", "radicals_formed": "BrN1C[CH]N(Cc2ccccc2)CC1 + hydrogen atom, [H]", "enthalpy_of_homolysis_kcal_per_mol": 93.1}
{"bond": "C-H", "radicals_formed": "BrN1CCN([CH]c2ccccc2)CC1 + hydrogen atom, [H]", "enthalpy_of_homolysis_kcal_per_mol": 85.0}
{"bond": "C-H", "radicals_formed": "BrN1CCN(Cc2[c]cccc2)CC1 + hydrogen atom, [H]", "enthalpy_of_homolysis_kcal_per_mol": 112.7}
{"bond": "C-H", "radicals_formed": "BrN1CCN(Cc2c[c]ccc2)CC1 + hydrogen atom, [H]", "enthalpy_of_homolysis_kcal_per_mol": 112.5}
{"bond": "C-H", "radicals_formed": "BrN1CCN(Cc2cc[c]cc2)CC1 + hydrogen atom, [H]", "enthalpy_of_homolysis_kcal_per_mol": 112.8}

**CC(=O)c1c(N)cc(SCNN)c(S(C)(=O)=O)c1CF**

{"bond": "C-C", "radicals_formed": "methyl radical, [CH3] + CS(=O)(=O)c1c(SCNN)cc(N)c([C]=O)c1CF", "enthalpy_of_homolysis_kcal_per_mol": 82.5}
{"bond": "C-C", "radicals_formed": "acetyl radical, C[C]=O + CS(=O)(=O)c1c(CF)[c]c(N)cc1SCNN", "enthalpy_of_homolysis_kcal_per_mol": 92.8}
{"bond": "C-N", "radicals_formed": "CC(=O)c1[c]cc(SCNN)c(S(C)(=O)=O)c1CF + amino radical, [NH2]", "enthalpy_of_homolysis_kcal_per_mol": 109.8}
{"bond": "C-S", "radicals_formed": "CC(=O)c1c(N)c[c]c(S(C)(=O)=O)c1CF + NNC[S]", "enthalpy_of_homolysis_kcal_per_mol": 84.0}
{"bond": "C-S", "radicals_formed": "CC(=O)c1c(N)cc([S])c(S(C)(=O)=O)c1CF + [CH2]NN", "enthalpy_of_homolysis_kcal_per_mol": 64.6}
{"bond": "C-N", "radicals_formed": "[CH2]Sc1cc(N)c(C(C)=O)c(CF)c1S(C)(=O)=O + [NH]N", "enthalpy_of_homolysis_kcal_per_mol": 61.2}
{"bond": "N-N", "radicals_formed": "CC(=O)c1c(N)cc(SC[NH])c(S(C)(=O)=O)c1CF + amino radical, [NH2]", "enthalpy_of_homolysis_kcal_per_mol": 66.5}
{"bond": "C-S", "radicals_formed": "CC(=O)c1c(CF)[c]c(SCNN)cc1N + C[S](=O)=O", "enthalpy_of_homolysis_kcal_per_mol": 77.0}
{"bond": "C-S", "radicals_formed": "CC(=O)c1c(N)cc(SCNN)c([S](=O)=O)c1CF + methyl radical, [CH3]", "enthalpy_of_homolysis_kcal_per_mol": 66.0}
{"bond": "C-C", "radicals_formed": "CC(=O)c1[c]c(S(C)(=O)=O)c(SCNN)cc1N + [CH2]F", "enthalpy_of_homolysis_kcal_per_mol": 87.9}
{"bond": "C-F", "radicals_formed": "[CH2]c1c(C(C)=O)c(N)cc(SCNN)c1S(C)(=O)=O + fluorine atom, [F]", "enthalpy_of_homolysis_kcal_per_mol": 100.9}
{"bond": "C-H", "radicals_formed": "[CH2]C(=O)c1c(N)cc(SCNN)c(S(C)(=O)=O)c1CF + hydrogen atom, [H]", "enthalpy_of_homolysis_kcal_per_mol": 95.8}
{"bond": "N-H", "radicals_formed": "CC(=O)c1c([NH])cc(SCNN)c(S(C)(=O)=O)c1CF + hydrogen atom, [H]", "enthalpy_of_homolysis_kcal_per_mol": 94.5}
{"bond": "C-H", "radicals_formed": "CC(=O)c1c(N)[c]c(SCNN)c(S(C)(=O)=O)c1CF + hydrogen atom, [H]", "enthalpy_of_homolysis_kcal_per_mol": 110.5}
{"bond": "C-H", "radicals_formed": "CC(=O)c1c(N)cc(S[CH]NN)c(S(C)(=O)=O)c1CF + hydrogen atom, [H]", "enthalpy_of_homolysis_kcal_per_mol": 89.1}
{"bond": "N-H", "radicals_formed": "CC(=O)c1c(N)cc(SC[N]N)c(S(C)(=O)=O)c1CF + hydrogen atom, [H]", "enthalpy_of_homolysis_kcal_per_mol": 78.3}
{"bond": "N-H", "radicals_formed": "CC(=O)c1c(N)cc(SCN[NH])c(S(C)(=O)=O)c1CF + hydrogen atom, [H]", "enthalpy_of_homolysis_kcal_per_mol": 81.8}
{"bond": "C-H", "radicals_formed": "[CH2]S(=O)(=O)c1c(SCNN)cc(N)c(C(C)=O)c1CF + hydrogen atom, [H]", "enthalpy_of_homolysis_kcal_per_mol": 104.2}
{"bond": "C-H", "radicals_formed": "CC(=O)c1c(N)cc(SCNN)c(S(C)(=O)=O)c1[CH]F + hydrogen atom, [H]", "enthalpy_of_homolysis_kcal_per_mol": 88.7}

**COc1ccc2nc(S(C)(=O)=O)[nH]c2c1**

{"bond": "C-O", "radicals_formed": "methyl radical, [CH3] + CS(=O)(=O)c1nc2ccc([O])cc2[nH]1", "enthalpy_of_homolysis_kcal_per_mol": 63.8}
{"bond": "C-O", "radicals_formed": "methoxy radical, C[O] + CS(=O)(=O)c1nc2cc[c]cc2[nH]1", "enthalpy_of_homolysis_kcal_per_mol": 102.2}
{"bond": "C-S", "radicals_formed": "COc1ccc2n[c][nH]c2c1 + C[S](=O)=O", "enthalpy_of_homolysis_kcal_per_mol": 84.0}
{"bond": "C-S", "radicals_formed": "COc1ccc2nc([S](=O)=O)[nH]c2c1 + methyl radical, [CH3]", "enthalpy_of_homolysis_kcal_per_mol": 74.1}
{"bond": "C-H", "radicals_formed": "[CH2]Oc1ccc2nc(S(C)(=O)=O)[nH]c2c1 + hydrogen atom, [H]", "enthalpy_of_homolysis_kcal_per_mol": 97.8}
{"bond": "C-H", "radicals_formed": "COc1[c]cc2nc(S(C)(=O)=O)[nH]c2c1 + hydrogen atom, [H]", "enthalpy_of_homolysis_kcal_per_mol": 113.6}
{"bond": "C-H", "radicals_formed": "COc1c[c]c2nc(S(C)(=O)=O)[nH]c2c1 + hydrogen atom, [H]", "enthalpy_of_homolysis_kcal_per_mol": 114.9}
{"bond": "C-H", "radicals_formed": "[CH2]S(=O)(=O)c1nc2ccc(OC)cc2[nH]1 + hydrogen atom, [H]", "enthalpy_of_homolysis_kcal_per_mol": 104.6}
{"bond": "N-H", "radicals_formed": "COc1ccc2c(c1)[N]C(S(C)(=O)=O)=N2 + hydrogen atom, [H]", "enthalpy_of_homolysis_kcal_per_mol": 97.9}
{"bond": "C-H", "radicals_formed": "COc1[c]c2[nH]c(S(C)(=O)=O)nc2cc1 + hydrogen atom, [H]", "enthalpy_of_homolysis_kcal_per_mol": 114.3}

**CC(=O)Nc1nc(S)c[nH]1**

{"bond": "C-N", "radicals_formed": "acetyl radical, C[C]=O + [NH]c1nc(S)c[nH]1", "enthalpy_of_homolysis_kcal_per_mol": 79.7}
{"bond": "C-N", "radicals_formed": "CC([NH])=O + Sc1c[nH][c]n1", "enthalpy_of_homolysis_kcal_per_mol": 120.9}
{"bond": "C-S", "radicals_formed": "CC(=O)Nc1n[c]c[nH]1 + sulfanyl radical, [SH]", "enthalpy_of_homolysis_kcal_per_mol": 93.0}
{"bond": "C-H", "radicals_formed": "[CH2]C(=O)Nc1nc(S)c[nH]1 + hydrogen atom, [H]", "enthalpy_of_homolysis_kcal_per_mol": 97.8}
{"bond": "N-H", "radicals_formed": "CC(=O)[N]c1nc(S)c[nH]1 + hydrogen atom, [H]", "enthalpy_of_homolysis_kcal_per_mol": 90.3}
{"bond": "S-H", "radicals_formed": "CC(=O)Nc1nc([S])c[nH]1 + hydrogen atom, [H]", "enthalpy_of_homolysis_kcal_per_mol": 76.7}
{"bond": "C-H", "radicals_formed": "CC(=O)Nc1nc(S)[c][nH]1 + hydrogen atom, [H]", "enthalpy_of_homolysis_kcal_per_mol": 118.2}
{"bond": "N-H", "radicals_formed": "CC(=O)NC1=NC(S)=C[N]1 + hydrogen atom, [H]", "enthalpy_of_homolysis_kcal_per_mol": 84.8}

**C#CCNc1cccc(C(N)=O)c1**

{"bond": "C-C", "radicals_formed": "[C]#C + [CH2]Nc1cccc(C(N)=O)c1", "enthalpy_of_homolysis_kcal_per_mol": 114.0}
{"bond": "C-N", "radicals_formed": "C#C[CH2] + [NH]c1cccc(C(N)=O)c1", "enthalpy_of_homolysis_kcal_per_mol": 60.8}
{"bond": "C-N", "radicals_formed": "C#CC[NH] + NC(=O)c1c[c]ccc1", "enthalpy_of_homolysis_kcal_per_mol": 101.6}
{"bond": "C-C", "radicals_formed": "C#CCNc1c[c]ccc1 + N[C]=O", "enthalpy_of_homolysis_kcal_per_mol": 100.9}
{"bond": "C-N", "radicals_formed": "C#CCNc1cccc([C]=O)c1 + amino radical, [NH2]", "enthalpy_of_homolysis_kcal_per_mol": 98.0}
{"bond": "C-H", "radicals_formed": "[C]#CCNc1cccc(C(N)=O)c1 + hydrogen atom, [H]", "enthalpy_of_homolysis_kcal_per_mol": 132.8}
{"bond": "C-H", "radicals_formed": "C#C[CH]Nc1cccc(C(N)=O)c1 + hydrogen atom, [H]", "enthalpy_of_homolysis_kcal_per_mol": 80.8}
{"bond": "N-H", "radicals_formed": "C#CC[N]c1cccc(C(N)=O)c1 + hydrogen atom, [H]", "enthalpy_of_homolysis_kcal_per_mol": 89.5}
{"bond": "C-H", "radicals_formed": "C#CCNc1[c]ccc(C(N)=O)c1 + hydrogen atom, [H]", "enthalpy_of_homolysis_kcal_per_mol": 112.8}
{"bond": "C-H", "radicals_formed": "C#CCNc1c[c]cc(C(N)=O)c1 + hydrogen atom, [H]", "enthalpy_of_homolysis_kcal_per_mol": 112.6}
{"bond": "C-H", "radicals_formed": "C#CCNc1cc[c]c(C(N)=O)c1 + hydrogen atom, [H]", "enthalpy_of_homolysis_kcal_per_mol": 111.9}
{"bond": "N-H", "radicals_formed": "C#CCNc1cccc(C([NH])=O)c1 + hydrogen atom, [H]", "enthalpy_of_homolysis_kcal_per_mol": 110.4}
{"bond": "C-H", "radicals_formed": "C#CCNc1[c]c(C(N)=O)ccc1 + hydrogen atom, [H]", "enthalpy_of_homolysis_kcal_per_mol": 111.0}

**CC(C)(C)Cc1cccc(OS(=O)(=O)O)c1**

{"bond": "C-C", "radicals_formed": "methyl radical, [CH3] + C[C](C)Cc1cccc(OS(=O)(=O)O)c1", "enthalpy_of_homolysis_kcal_per_mol": 87.7}
{"bond": "C-C", "radicals_formed": "tert-butyl radical, C[C](C)C + [CH2]c1cccc(OS(=O)(=O)O)c1", "enthalpy_of_homolysis_kcal_per_mol": 76.0}
{"bond": "C-C", "radicals_formed": "[CH2]C(C)(C)C + O=S(=O)(O)Oc1c[c]ccc1", "enthalpy_of_homolysis_kcal_per_mol": 105.0}
{"bond": "C-O", "radicals_formed": "CC(C)(C)Cc1c[c]ccc1 + [O]S(=O)(=O)O", "enthalpy_of_homolysis_kcal_per_mol": 102.4}
{"bond": "O-S", "radicals_formed": "CC(C)(C)Cc1cccc([O])c1 + O=[S](=O)O", "enthalpy_of_homolysis_kcal_per_mol": 61.7}
{"bond": "O-S", "radicals_formed": "CC(C)(C)Cc1cccc(O[S](=O)=O)c1 + hydroxyl radical, [OH]", "enthalpy_of_homolysis_kcal_per_mol": 92.2}
{"bond": "C-H", "radicals_formed": "[CH2]C(C)(C)Cc1cccc(OS(=O)(=O)O)c1 + hydrogen atom, [H]", "enthalpy_of_homolysis_kcal_per_mol": 102.7}
{"bond": "C-H", "radicals_formed": "CC(C)(C)[CH]c1cccc(OS(=O)(=O)O)c1 + hydrogen atom, [H]", "enthalpy_of_homolysis_kcal_per_mol": 92.4}
{"bond": "C-H", "radicals_formed": "CC(C)(C)Cc1[c]ccc(OS(=O)(=O)O)c1 + hydrogen atom, [H]", "enthalpy_of_homolysis_kcal_per_mol": 113.3}
{"bond": "C-H", "radicals_formed": "CC(C)(C)Cc1c[c]cc(OS(=O)(=O)O)c1 + hydrogen atom, [H]", "enthalpy_of_homolysis_kcal_per_mol": 113.1}
{"bond": "C-H", "radicals_formed": "CC(C)(C)Cc1cc[c]c(OS(=O)(=O)O)c1 + hydrogen atom, [H]", "enthalpy_of_homolysis_kcal_per_mol": 115.5}
{"bond": "O-H", "radicals_formed": "CC(C)(C)Cc1cccc(OS([O])(=O)=O)c1 + hydrogen atom, [H]", "enthalpy_of_homolysis_kcal_per_mol": 109.0}
{"bond": "C-H", "radicals_formed": "CC(C)(C)Cc1[c]c(OS(=O)(=O)O)ccc1 + hydrogen atom, [H]", "enthalpy_of_homolysis_kcal_per_mol": 115.1}